Reaction enthalpies from bond strengths (computed, isolated molecules, 298.15 K, bond dissociation enthalpies in kJ/mol, ±1.9 kJ/mol)

N#CCC(N)=O + [H][H] (hydrogen) -> CC#N (acetonitrile) + NC=O (formamide); broken C-C in N#CCC(N)=O 333.2, H-H in [H][H] (hydrogen) 435.4; formed C-H in CC#N (acetonitrile) 403.1, C-H in NC=O (formamide) 392.6; ΔH 768.6 - 795.7 = -27.1 kJ/mol

COc1cnc(NO)s1 + Cl (hydrogen chloride) -> ONc1ncc(Cl)s1 + CO (methanol); broken C-O in COc1cnc(NO)s1 426.8, Cl-H in Cl (hydrogen chloride) 431.1; formed C-Cl in ONc1ncc(Cl)s1 409.7, O-H in CO (methanol) 438.1; ΔH 857.9 - 847.8 = 10.1 kJ/mol

CC1NC1C(N)=O + Cl (hydrogen chloride) -> NCl + CC1NC1C=O; broken N-C in CC1NC1C(N)=O 421.1, Cl-H in Cl (hydrogen chloride) 431.1; formed N-Cl in NCl 256.4, C-H in CC1NC1C=O 380.1; ΔH 852.2 - 636.5 = 215.7 kJ/mol

CCC(=O)N(C)C + C (methane) -> CC(=O)N(C)C + CC (ethane); broken C-C in CCC(=O)N(C)C 353.8, C-H in C (methane) 438.0; formed C-C in CC(=O)N(C)C 358.3, C-H in CC (ethane) 422.8; ΔH 791.8 - 781.1 = 10.7 kJ/mol

COC(=O)CC(N)CN + Br (hydrogen bromide) -> NCBr + COC(=O)CCN; broken C-C in COC(=O)CC(N)CN 320.0, Br-H in Br (hydrogen bromide) 364.7; formed C-Br in NCBr 285.1, C-H in COC(=O)CCN 385.7; ΔH 684.7 - 670.8 = 13.9 kJ/mol